Conformers, computed (isolated molecules, atoms numbered as in the SMILES, hydrogens last, ±0.1 kcal/mol)

Nc1ccc(N[C@@H]2CC[C@@H](/C=N\O)[C@H](OC(F)(F)F)O2)c(Cl)c1:

{"conformer": "1", "shape": "H24-N1-C2-C3 28°; C4-C5-N6-C7 -25°; C5-N6-C7-C8 -155°; C9-C10-C11-N12 -78°; C11-N12-O13-H36 -177°; N6 on C7 equatorial; C11 on C10 equatorial; O15 on C14 equatorial", "energy_above_the_lowest_kcal_per_mol": 0.00}
{"conformer": "2", "shape": "H24-N1-C2-C3 -154°; C4-C5-N6-C7 -29°; C5-N6-C7-C8 -154°; C9-C10-C11-N12 65°; C11-N12-O13-H36 178°; N6 on C7 equatorial; C11 on C10 equatorial; O15 on C14 equatorial", "energy_above_the_lowest_kcal_per_mol": 0.74}
{"conformer": "3", "shape": "H24-N1-C2-C3 -28°; C4-C5-N6-C7 8°; C5-N6-C7-C8 63°; C9-C10-C11-N12 -80°; C11-N12-O13-H36 -177°; N6 on C7 equatorial; C11 on C10 equatorial; O15 on C14 equatorial", "energy_above_the_lowest_kcal_per_mol": 2.58}
{"conformer": "4", "shape": "H24-N1-C2-C3 -156°; C4-C5-N6-C7 55°; C5-N6-C7-C8 42°; C9-C10-C11-N12 64°; C11-N12-O13-H36 177°; N6 on C7 equatorial; C11 on C10 equatorial; O15 on C14 equatorial", "energy_above_the_lowest_kcal_per_mol": 3.58}
{"conformer": "5", "shape": "H24-N1-C2-C3 -156°; C4-C5-N6-C7 12°; C5-N6-C7-C8 62°; C9-C10-C11-N12 66°; C11-N12-O13-H36 178°; N6 on C7 equatorial; C11 on C10 equatorial; O15 on C14 equatorial", "energy_above_the_lowest_kcal_per_mol": 3.92}

Nc1ccc(N[C@@H]2CC[C@H](/C=N/O)[C@@H](OC(F)(F)F)O2)c(Cl)c1:

{"conformer": "1", "shape": "H24-N1-C2-C3 -28°; C4-C5-N6-C7 13°; C5-N6-C7-C8 -174°; C9-C10-C11-N12 0°; C11-N12-O13-H36 -180°", "energy_above_the_lowest_kcal_per_mol": 0.00}
{"conformer": "2", "shape": "H24-N1-C2-C3 -155°; C4-C5-N6-C7 14°; C5-N6-C7-C8 -175°; C9-C10-C11-N12 119°; C11-N12-O13-H36 -178°", "energy_above_the_lowest_kcal_per_mol": 0.16}
{"conformer": "3", "shape": "H24-N1-C2-C3 156°; C4-C5-N6-C7 45°; C5-N6-C7-C8 42°; C9-C10-C11-N12 7°; C11-N12-O13-H36 179°; N6 on C7 equatorial; C11 on C10 axial; O15 on C14 axial", "energy_above_the_lowest_kcal_per_mol": 0.78}
{"conformer": "4", "shape": "H24-N1-C2-C3 -156°; C4-C5-N6-C7 54°; C5-N6-C7-C8 -177°; C9-C10-C11-N12 1°; C11-N12-O13-H36 -180°", "energy_above_the_lowest_kcal_per_mol": 0.93}
{"conformer": "5", "shape": "H24-N1-C2-C3 -156°; C4-C5-N6-C7 30°; C5-N6-C7-C8 -104°; C9-C10-C11-N12 117°; C11-N12-O13-H36 -180°; N6 on C7 equatorial; C11 on C10 axial; O15 on C14 axial", "energy_above_the_lowest_kcal_per_mol": 1.63}

BCCC(=O)O:

{"conformer": "1", "shape": "H7-B1-C2-C3 7°; B1-C2-C3-C4 -178°; C2-C3-C4-O5 -102°; C3-C4-O6-H13 -177°", "energy_above_the_lowest_kcal_per_mol": 0.00}
{"conformer": "2", "shape": "H7-B1-C2-C3 180°; B1-C2-C3-C4 -178°; C2-C3-C4-O5 88°; C3-C4-O6-H13 177°", "energy_above_the_lowest_kcal_per_mol": 0.05}
{"conformer": "3", "shape": "H7-B1-C2-C3 169°; B1-C2-C3-C4 -69°; C2-C3-C4-O5 108°; C3-C4-O6-H13 178°", "energy_above_the_lowest_kcal_per_mol": 0.57}